# Computed electron affinities of radicals (gas phase, 298.15 K, ±2 kJ/mol)

radical	anion	electron affinity (kJ/mol)
C#Cc1ccc(C([CH2])=O)o1	C#Cc1ccc(C([CH2-])=O)o1	215
C#Cc1ccc(C(=O)O[O])o1	C#Cc1ccc(C(=O)O[O-])o1	243
[C]#Cc1ccc(-c2ccc(F)cc2)o1	[C-]#Cc1ccc(-c2ccc(F)cc2)o1	303
[C]#CCc1ccc([SiH3])o1	[C-]#CCc1ccc([SiH3])o1	309
[C]#Cc1ccc(C(C)=O)o1	[C-]#Cc1ccc(C(C)=O)o1	340
[C]#Cc1ccc(C(=O)OO)o1	[C-]#Cc1ccc(C(=O)OO)o1	364